Calculated conformers (gas phase, atoms numbered as in the SMILES, hydrogens last, machine-learned potential, ±0.1 kcal/mol)

**CC(=O)[C@@H]1CC[C@H](CNC2CCCCCC2)N1**

conformer: shape | energy above the lowest (kcal/mol)
1: C1-C2-C4-C5 87°; C6-C7-C8-N9 -170°; C7-C8-N9-C10 164°; C8-N9-C10-C11 -163°; hydrogen bond N9-H···N17 2.27 Å | 0.00
2: C1-C2-C4-C5 76°; C6-C7-C8-N9 -171°; C7-C8-N9-C10 -172°; C8-N9-C10-C11 -153° | 0.66
3: C1-C2-C4-C5 82°; C6-C7-C8-N9 180°; C7-C8-N9-C10 163°; C8-N9-C10-C11 -173° | 1.01
4: C1-C2-C4-C5 84°; C6-C7-C8-N9 -59°; C7-C8-N9-C10 -179°; C8-N9-C10-C11 -166° | 1.01
5: C1-C2-C4-C5 156°; C6-C7-C8-N9 180°; C7-C8-N9-C10 172°; C8-N9-C10-C11 153° | 1.31

**CN(C)C1=C[C@@H]1CC(=O)O**

1: C1-N2-C4-C5 -16°; C5-C6-C7-C8 -152°; C6-C7-C8-O9 6°; C7-C8-O10-H21 -179° | 0.00
2: C1-N2-C4-C5 162°; C5-C6-C7-C8 -149°; C6-C7-C8-O9 104°; C7-C8-O10-H21 177° | 0.91
3: C1-N2-C4-C5 -18°; C5-C6-C7-C8 -156°; C6-C7-C8-O9 82°; C7-C8-O10-H21 176° | 0.96
4: C1-N2-C4-C5 159°; C5-C6-C7-C8 87°; C6-C7-C8-O9 8°; C7-C8-O10-H21 -179° | 1.73
5: C1-N2-C4-C5 -17°; C5-C6-C7-C8 87°; C6-C7-C8-O9 3°; C7-C8-O10-H21 -180° | 1.75